**Computed heats of reaction (isolated molecules, 298.15 K, ±0.4 to 1 kcal/mol)**

| reaction | type | ΔH (kcal/mol) | ΔG (kcal/mol) |
| --- | --- | --- | --- |
| CC(C)(C)C1CCCC(C(=O)O)C1 → tert-butylcyclohexane, CC(C)(C)C1CCCCC1 + carbon dioxide, O=C=O | loss of carbon dioxide | -4.9 | -15.6 |
| CC(C)(C)C1CCCC(C(=O)O)C1 + methylamine, CN → CNC(=O)C1CCCC(C(C)(C)C)C1 + water, O | condensation of the acid with methylamine | -6.2 | -5.7 |
| CC(C)(C)C1CCCC(C(=O)O)C1 + chlorine, ClCl → CC(C)(C)C1CCCC(C(=O)O)C1Cl + hydrogen chloride, Cl | chlorination of a saturated carbon | -29.2 | -27.8 |
| CC(C)(C)C1CCCC(C(=O)O)C1 + chlorine, ClCl → CC(C)(CCl)C1CCCC(C(=O)O)C1 + hydrogen chloride, Cl | chlorination of a saturated carbon | -29.2 | -28.3 |
| CC(C)(C)C1CCCC(C(=O)O)C1 + methane, C → isobutane, CC(C)C + CC1CCCC(C(=O)O)C1 | exchange of groups with methane | 1.9 | -0.3 |
| CC(C)(C)C1CCCC(C(=O)O)C1 + methane, C → CC1CCCC(C(C)(C)C)C1 + formic acid, O=CO | exchange of groups with methane | 9.2 | 7.3 |
| CC(C)(C)C1CCCC(C(=O)O)C1 + methanol, CO → COC(=O)C1CCCC(C(C)(C)C)C1 + water, O | esterification with methanol | -4.8 | -3.6 |
| CC(C)[SiH2]CC1CO1 + chlorine, ClCl → CC(C)[SiH2]CC1OC1Cl + hydrogen chloride, Cl | chlorination of a saturated carbon | -31.1 | -30.6 |
| CC(C)[SiH2]CC1CO1 + methane, C → ethane, CC + CC[SiH2]CC1CO1 | exchange of groups with methane | 2.3 | 1.3 |
| CC(C)[SiH2]CC1CO1 + chlorine, ClCl → CC(C)[SiH2]CC1(Cl)CO1 + hydrogen chloride, Cl | chlorination of a saturated carbon | -31.9 | -30.8 |
| CC(C)[SiH2]CC1CO1 + water, O → CC(C)[SiH2]CC(O)CO | opening of the epoxide with water | -22.2 | -11.5 |
| O=CCC(=O)OCc1ccc([N+](=O)[O-])cc1 + chlorine, ClCl → O=CCC(=O)OCc1ccc([N+](=O)[O-])c(Cl)c1 + hydrogen chloride, Cl | chlorination of the aromatic ring | -22.1 | -21.3 |
| O=CCC(=O)OCc1ccc([N+](=O)[O-])cc1 + nitric acid, O[N+](=O)[O-] → O=CCC(=O)OCc1ccc([N+](=O)[O-])cc1[N+](=O)[O-] + water, O | nitration of the aromatic ring with nitric acid | -26.3 | -24.1 |
| O=CCC(=O)OCc1ccc([N+](=O)[O-])cc1 + hydroxylamine, NO → O=C(CC=NO)OCc1ccc([N+](=O)[O-])cc1 + water, O | oxime formation | -14.7 | -13.0 |
| O=CCC(=O)OCc1ccc([N+](=O)[O-])cc1 + chlorine, ClCl → O=CCC(=O)OC(Cl)c1ccc([N+](=O)[O-])cc1 + hydrogen chloride, Cl | chlorination of a saturated carbon | -28.0 | -27.4 |
| O=CCC(=O)OCc1ccc([N+](=O)[O-])cc1 + chlorine, ClCl → O=CC(Cl)C(=O)OCc1ccc([N+](=O)[O-])cc1 + hydrogen chloride, Cl | chlorination of a saturated carbon | -23.2 | -22.4 |
| O=CCC(=O)OCc1ccc([N+](=O)[O-])cc1 + 3 hydrogen, [H][H] → Nc1ccc(COC(=O)CC=O)cc1 + 2 water, O | reduction of the nitro group with hydrogen | -110.6 | -107.6 |
| O=CCC(=O)OCc1ccc([N+](=O)[O-])cc1 + methylamine, CN → CN=CCC(=O)OCc1ccc([N+](=O)[O-])cc1 + water, O | imine formation with methylamine | -6.4 | -4.9 |
| O=CCC(=O)OCc1ccc([N+](=O)[O-])cc1 + hydrogen cyanide, C#N → N#CC(O)CC(=O)OCc1ccc([N+](=O)[O-])cc1 | addition of hydrogen cyanide to the carbonyl group | -16.2 | -3.9 |
| CNc1ncccc1F + chlorine, ClCl → CNc1ncc(Cl)cc1F + hydrogen chloride, Cl | chlorination of the aromatic ring | -27.7 | -27.3 |
| CNc1ncccc1F + nitric acid, O[N+](=O)[O-] → CNc1nc([N+](=O)[O-])ccc1F + water, O | nitration of the aromatic ring with nitric acid | -29.7 | -28.6 |
| CNc1ncccc1F + chlorine, ClCl → CNc1nc(Cl)ccc1F + hydrogen chloride, Cl | chlorination of the aromatic ring | -30.5 | -30.1 |
| CNc1ncccc1F + chlorine, ClCl → Fc1cccnc1NCCl + hydrogen chloride, Cl | chlorination of a saturated carbon | -31.3 | -30.6 |
| CNc1ncccc1F + nitric acid, O[N+](=O)[O-] → CNc1nccc([N+](=O)[O-])c1F + water, O | nitration of the aromatic ring with nitric acid | -22.5 | -21.4 |
| C=CC(C)O + water, O → CC(O)C(C)O | addition of water to the C=C bond | -14.0 | -2.6 |
| C=CC(C)O + water, O → CC(O)CCO | addition of water to the C=C bond | -10.5 | 1.0 |
| C=CC(C)O + bromine, BrBr → CC(O)C(Br)CBr | addition of bromine to the C=C bond | -30.9 | -19.4 |
| C=CC(C)O + hydrogen bromide, Br → CC(O)C(C)Br | addition of hydrogen bromide to the C=C bond | -20.8 | -9.7 |
| C=CC(C)O + hydrogen chloride, Cl → CC(O)C(C)Cl | addition of hydrogen chloride to the C=C bond | -18.7 | -7.7 |
| C=CC(C)O + 1,3-butadiene, C=CC=C → CC(O)C1CC=CCC1 | Diels-Alder reaction with 1,3-butadiene | -39.3 | -24.6 |
| C=CC(C)O + hydrogen, [H][H] → CCC(C)O | hydrogenation of the C=C bond | -30.6 | -21.9 |
| C=CC(C)O + chlorine, ClCl → C=CC(O)CCl + hydrogen chloride, Cl | chlorination of a saturated carbon | -28.6 | -27.9 |
| C#Cc1cnncn1 + chlorine, ClCl → C#Cc1cnnc(Cl)n1 + hydrogen chloride, Cl | chlorination of the aromatic ring | -28.0 | -27.6 |
| C#Cc1cnncn1 + hydrogen, [H][H] → C=Cc1cnncn1 | hydrogenation of the C#C bond to C=C | -45.5 | -36.6 |
| C#Cc1cnncn1 + chlorine, ClCl → C#Cc1ncnnc1Cl + hydrogen chloride, Cl | chlorination of the aromatic ring | -27.5 | -27.0 |
| C#Cc1cnncn1 + methane, C → acetylene, C#C + Cc1cnncn1 | exchange of groups with methane | 2.6 | 2.0 |
| C#Cc1cnncn1 + nitric acid, O[N+](=O)[O-] → C#Cc1ncnnc1[N+](=O)[O-] + water, O | nitration of the aromatic ring with nitric acid | -20.1 | -19.1 |
| C#Cc1cnncn1 + nitric acid, O[N+](=O)[O-] → C#Cc1cnnc([N+](=O)[O-])n1 + water, O | nitration of the aromatic ring with nitric acid | -21.2 | -20.3 |